# Computed electron affinities of radicals (isolated molecules, 298.15 K, machine-learned potential, ±0.5 kcal/mol)

radical: anion | electron affinity (kcal/mol)
[CH2]C(=O)NCCCOC: [CH2-]C(=O)NCCCOC | 35.6
COCC[CH]S(C)=O: COCC[CH-]S(C)=O | 37.5
COOCC[CH]C(N)=O: COOCC[CH-]C(N)=O | 38.1
[CH2]S(=O)CCCOC: [CH2-]S(=O)CCCOC | 40.6
COCCCC[S]: COCCCC[S-] | 47.7
COCCC[N]C(C)=O: COCCC[N-]C(C)=O | 62.3
COOCCCC([NH])=O: COOCCCC([NH-])=O | 69.2